**Conformers, computed (gas phase, atoms numbered as in the SMILES, hydrogens last, from a machine-learned potential, ±0.1 kcal/mol)**

NS(=O)(=O)[C@@]1(CCl)NCC[C@H]2CCCC[C@@H](C=O)[C@@H]2N1:

conformer,shape,ΔE (kcal/mol)
1,H21-N1-S2-O3 178°; N1-S2-C5-C6 58°; S2-C5-C6-Cl7 -80°; C15-C16-C17-O18 107°; hydrogen bond N1-H···O18 2.01 Å; hydrogen bond N20-H···O18 2.11 Å,0.00
2,H21-N1-S2-O3 -13°; N1-S2-C5-C6 -86°; S2-C5-C6-Cl7 66°; C15-C16-C17-O18 -162°; hydrogen bond N20-H···O18 2.05 Å,0.18
3,H21-N1-S2-O3 13°; N1-S2-C5-C6 -76°; S2-C5-C6-Cl7 -179°; C15-C16-C17-O18 -116°,1.15
4,H21-N1-S2-O3 107°; N1-S2-C5-C6 52°; S2-C5-C6-Cl7 -89°; C15-C16-C17-O18 105°; hydrogen bond N1-H···O18 2.09 Å; hydrogen bond N20-H···O18 2.18 Å,2.18
5,H21-N1-S2-O3 110°; N1-S2-C5-C6 163°; S2-C5-C6-Cl7 68°; C15-C16-C17-O18 -155°; hydrogen bond N20-H···O18 2.13 Å,3.56

CN(C)N1CC[C@@H](C2CC2)CC1=O:

conformer,shape,ΔE (kcal/mol)
1,C1-N2-N4-C5 108°; C6-C7-C8-C9 -156°,0.00
2,C1-N2-N4-C5 123°; C6-C7-C8-C9 -151°,0.48
3,C1-N2-N4-C5 127°; C6-C7-C8-C9 100°,1.06
4,C1-N2-N4-C5 -123°; C6-C7-C8-C9 34°,1.47
5,C1-N2-N4-C5 -108°; C6-C7-C8-C9 -83°,3.37

CN[C@@]1(OC[C@@H]2CCCCC[C@@H]3N[C@@H]4CCC[C@@H]4C[C@@H]23)C[C@H]1OC:

conformer,shape,ΔE (kcal/mol)
1,C1-N2-C3-O4 -75°; N2-C3-O4-C5 -64°; C3-O4-C5-C6 178°; O4-C5-C6-C7 -60°; C21-C22-O23-C24 160°; C11 on C12 equatorial; C15 on C14 equatorial; C17 on C18 axial; C6 on C20 equatorial,0.00
2,C1-N2-C3-O4 -58°; N2-C3-O4-C5 -68°; C3-O4-C5-C6 -177°; O4-C5-C6-C7 -147°; C21-C22-O23-C24 154°,0.21
3,C1-N2-C3-O4 -53°; N2-C3-O4-C5 -55°; C3-O4-C5-C6 -69°; O4-C5-C6-C7 -69°; C21-C22-O23-C24 -80°,0.55
4,C1-N2-C3-O4 -66°; N2-C3-O4-C5 94°; C3-O4-C5-C6 -146°; O4-C5-C6-C7 -58°; C21-C22-O23-C24 154°,1.74
5,C1-N2-C3-O4 70°; N2-C3-O4-C5 88°; C3-O4-C5-C6 -70°; O4-C5-C6-C7 -62°; C21-C22-O23-C24 -80°,2.05

CC(C)(C)N[C@@H](Br)C(=O)O:

conformer,shape,ΔE (kcal/mol)
1,C1-C2-N5-C6 150°; C2-N5-C6-Br7 68°; N5-C6-C8-O9 -26°; C6-C8-O10-H22 177°,0.00
2,C1-C2-N5-C6 -90°; C2-N5-C6-Br7 71°; N5-C6-C8-O9 139°; C6-C8-O10-H22 -179°,1.33
3,C1-C2-N5-C6 57°; C2-N5-C6-Br7 144°; N5-C6-C8-O9 158°; C6-C8-O10-H22 6°; hydrogen bond O10-H···N5 1.96 Å,5.91
4,C1-C2-N5-C6 55°; C2-N5-C6-Br7 149°; N5-C6-C8-O9 141°; C6-C8-O10-H22 -179°,6.15

N#CCC[C@@H](O)CO:

conformer,shape,ΔE (kcal/mol)
1,C2-C3-C4-C5 65°; C3-C4-C5-O6 59°; C4-C5-O6-H14 165°; C4-C5-C7-O8 -174°; C5-C7-O8-H17 -76°; hydrogen bond O6-H···O8 2.26 Å,0.00
2,C2-C3-C4-C5 179°; C3-C4-C5-O6 58°; C4-C5-O6-H14 169°; C4-C5-C7-O8 -178°; C5-C7-O8-H17 168°; hydrogen bond O6-H···O8 2.24 Å,0.26
3,C2-C3-C4-C5 179°; C3-C4-C5-O6 57°; C4-C5-O6-H14 163°; C4-C5-C7-O8 -174°; C5-C7-O8-H17 -79°; hydrogen bond O6-H···O8 2.24 Å,0.68
4,C2-C3-C4-C5 -78°; C3-C4-C5-O6 -57°; C4-C5-O6-H14 172°; C4-C5-C7-O8 179°; C5-C7-O8-H17 167°; hydrogen bond O6-H···O8 2.23 Å,0.79
5,C2-C3-C4-C5 63°; C3-C4-C5-O6 61°; C4-C5-O6-H14 -165°; C4-C5-C7-O8 -175°; C5-C7-O8-H17 87°,1.00

CC(=S)OCC=O:

conformer,shape,ΔE (kcal/mol)
1,C1-C2-O4-C5 -179°; C2-O4-C5-C6 -72°; O4-C5-C6-O7 177°,0.00
2,C1-C2-O4-C5 175°; C2-O4-C5-C6 -77°; O4-C5-C6-O7 -5°,0.25
3,C1-C2-O4-C5 -179°; C2-O4-C5-C6 -176°; O4-C5-C6-O7 2°,1.47
4,C1-C2-O4-C5 7°; C2-O4-C5-C6 77°; O4-C5-C6-O7 -10°,8.72